One bond to hydrogen stretched or pressed, computed positions (Å) and forces (eV/Å, ±0.009). Atoms in the order of the SMILES, hydrogens last

| molecule | bond | relaxed length (Å) | length (Å) | force on H, away from its neighbour (eV/Å) | energy above the relaxed shape (eV) |
| --- | --- | --- | --- | --- | --- |
| CN(CCCl)C(=O)COC(F)(F)F | C4–H20 | 1.085 | 1.302 | -4.085 | 0.543 |

CN(CCCl)C(=O)COC(F)(F)F

| atom | x (Å) | y (Å) | z (Å) | Fx (eV/Å) | Fy (eV/Å) | Fz (eV/Å) |
| --- | --- | --- | --- | --- | --- | --- |
| C1 | 1.057 | 1.038 | 0.020 | -0.023 | 0.014 | -0.014 |
| N2 | 0.188 | 0.128 | 0.749 | -0.003 | -0.024 | -0.031 |
| C3 | 0.355 | 0.032 | 2.189 | -0.211 | -0.050 | -0.074 |
| C4 | -0.736 | 0.738 | 2.965 | -3.315 | -1.135 | -1.001 |
| Cl5 | -0.727 | 2.499 | 2.658 | -0.028 | -0.104 | 0.009 |
| C6 | -0.732 | -0.690 | 0.190 | 0.022 | 0.012 | 0.028 |
| O7 | -1.467 | -1.405 | 0.857 | 0.003 | -0.037 | -0.029 |
| C8 | -0.857 | -0.698 | -1.322 | 0.020 | 0.014 | -0.022 |
| O9 | 0.420 | -1.046 | -1.881 | -0.006 | 0.002 | 0.022 |
| C10 | 0.494 | -0.944 | -3.214 | -0.004 | 0.033 | 0.005 |
| F11 | 0.298 | 0.313 | -3.637 | 0.011 | -0.021 | 0.005 |
| F12 | 1.699 | -1.323 | -3.592 | -0.011 | -0.003 | -0.005 |
| F13 | -0.409 | -1.702 | -3.838 | 0.000 | -0.007 | -0.012 |
| H14 | 0.632 | 1.285 | -0.947 | 0.004 | -0.007 | 0.016 |
| H15 | 2.043 | 0.604 | -0.135 | 0.023 | -0.013 | -0.008 |
| H16 | 1.150 | 1.958 | 0.591 | 0.000 | 0.009 | 0.003 |
| H17 | 1.330 | 0.446 | 2.443 | -0.008 | 0.029 | 0.026 |
| H18 | 0.331 | -1.020 | 2.473 | 0.000 | -0.001 | 0.004 |
| H19 | -0.591 | 0.601 | 4.033 | -0.157 | -0.034 | -0.037 |
| H20 | -1.907 | 0.289 | 2.616 | 3.696 | 1.334 | 1.119 |
| H21 | -1.175 | 0.276 | -1.697 | 0.000 | -0.002 | 0.000 |
| H22 | -1.592 | -1.454 | -1.577 | -0.013 | -0.009 | -0.005 |